Conformers, computed (isolated molecules, atoms numbered as in the SMILES, hydrogens last, ±0.4 kJ/mol)

COc1ccc([C@@H]2CC[C@H](Cl)C2)cc1:

| conformer | shape | energy above the lowest (kJ/mol) |
| --- | --- | --- |
| 1 | C1-O2-C3-C4 180°; C5-C6-C7-C8 64° | 0.00 |
| 2 | C1-O2-C3-C4 0°; C5-C6-C7-C8 64° | 0.36 |
| 3 | C1-O2-C3-C4 180°; C5-C6-C7-C8 53° | 4.04 |
| 4 | C1-O2-C3-C4 -180°; C5-C6-C7-C8 -127° | 4.68 |
| 5 | C1-O2-C3-C4 0°; C5-C6-C7-C8 132° | 6.74 |

COc1ccc([C@@H]2CC[C@@H](F)C2)cc1:

| conformer | shape | energy above the lowest (kJ/mol) |
| --- | --- | --- |
| 1 | C1-O2-C3-C4 -179°; C5-C6-C7-C8 61° | 0.00 |
| 2 | C1-O2-C3-C4 0°; C5-C6-C7-C8 -123° | 1.08 |
| 3 | C1-O2-C3-C4 -2°; C5-C6-C7-C8 56° | 1.72 |
| 4 | C1-O2-C3-C4 0°; C5-C6-C7-C8 50° | 2.64 |
| 5 | C1-O2-C3-C4 0°; C5-C6-C7-C8 -15° | 3.76 |

COc1ccc([C@@H]2CC[C@@H](N(C)C)C2)cc1:

| conformer | shape | energy above the lowest (kJ/mol) |
| --- | --- | --- |
| 1 | C1-O2-C3-C4 0°; C5-C6-C7-C8 -115°; C9-C10-N11-C12 -57° | 0.00 |
| 2 | C1-O2-C3-C4 -180°; C5-C6-C7-C8 -112°; C9-C10-N11-C12 -178° | 0.84 |
| 3 | C1-O2-C3-C4 0°; C5-C6-C7-C8 22°; C9-C10-N11-C12 177° | 3.44 |
| 4 | C1-O2-C3-C4 -179°; C5-C6-C7-C8 168°; C9-C10-N11-C12 -56° | 3.51 |
| 5 | C1-O2-C3-C4 -1°; C5-C6-C7-C8 -162°; C9-C10-N11-C12 176° | 3.78 |

COc1ccc([C@@H]2CC[C@H](N(C)C)C2)cc1:

| conformer | shape | energy above the lowest (kJ/mol) |
| --- | --- | --- |
| 1 | C1-O2-C3-C4 180°; C5-C6-C7-C8 54°; C9-C10-N11-C12 -177° | 0.00 |
| 2 | C1-O2-C3-C4 180°; C5-C6-C7-C8 -123°; C9-C10-N11-C12 60° | 0.23 |
| 3 | C1-O2-C3-C4 -180°; C5-C6-C7-C8 64°; C9-C10-N11-C12 175° | 1.12 |
| 4 | C1-O2-C3-C4 0°; C5-C6-C7-C8 64°; C9-C10-N11-C12 175° | 1.85 |
| 5 | C1-O2-C3-C4 0°; C5-C6-C7-C8 -26°; C9-C10-N11-C12 63° | 2.49 |

COc1ccc([C@@H]2CC[C@H](N)C2)cc1:

| conformer | shape | energy above the lowest (kJ/mol) |
| --- | --- | --- |
| 1 | C1-O2-C3-C4 0°; C5-C6-C7-C8 -117°; C9-C10-N11-H26 65° | 0.00 |
| 2 | C1-O2-C3-C4 -1°; C5-C6-C7-C8 62°; C9-C10-N11-H26 -177° | 0.71 |
| 3 | C1-O2-C3-C4 0°; C5-C6-C7-C8 -126°; C9-C10-N11-H26 -62° | 5.04 |
| 4 | C1-O2-C3-C4 180°; C5-C6-C7-C8 55°; C9-C10-N11-H26 -178° | 5.24 |
| 5 | C1-O2-C3-C4 180°; C5-C6-C7-C8 -125°; C9-C10-N11-H26 -178° | 5.91 |

COc1ccc([C@@H]2CC[C@@H](S(C)(=O)=O)C2)cc1:

| conformer | shape | energy above the lowest (kJ/mol) |
| --- | --- | --- |
| 1 | C1-O2-C3-C4 -180°; C5-C6-C7-C8 54°; C9-C10-S11-C12 -174° | 0.00 |
| 2 | C1-O2-C3-C4 -1°; C5-C6-C7-C8 -127°; C9-C10-S11-C12 -62° | 0.11 |
| 3 | C1-O2-C3-C4 2°; C5-C6-C7-C8 60°; C9-C10-S11-C12 -61° | 1.11 |
| 4 | C1-O2-C3-C4 180°; C5-C6-C7-C8 -6°; C9-C10-S11-C12 -61° | 3.11 |
| 5 | C1-O2-C3-C4 1°; C5-C6-C7-C8 -177°; C9-C10-S11-C12 -173° | 3.39 |